Conformers of O=C1OC[C@@H](c2cccs2)[C@H]1Oc1ccccc1 (calculated, isolated molecules, atoms numbered as in the SMILES, hydrogens last, ±0.1 kcal/mol)

conformer,shape,ΔE (kcal/mol)
1,C4-C5-C6-C7 -112°; C5-C11-O12-C13 -159°; C11-O12-C13-C14 -23°,0.00
2,C4-C5-C6-C7 47°; C5-C11-O12-C13 -159°; C11-O12-C13-C14 -22°,0.67
3,C4-C5-C6-C7 50°; C5-C11-O12-C13 -161°; C11-O12-C13-C14 -20°,0.68
4,C4-C5-C6-C7 49°; C5-C11-O12-C13 -101°; C11-O12-C13-C14 17°,0.88